**Electron affinities of radicals, computed (isolated molecules, 298.15 K, machine-learned potential, ±0.02 eV)**

radical,anion,electron affinity (eV)
CC(=O)NC[N]CC(C)(C)C,CC(=O)NC[N-]CC(C)(C)C,1.448
[CH2]C(=O)NCNCC(C)(C)C,[CH2-]C(=O)NCNCC(C)(C)C,1.758
CC(=O)[N]CNCC(C)(C)C,CC(=O)[N-]CNCC(C)(C)C,2.853